# Calculated conformers (gas phase, atoms numbered as in the SMILES, hydrogens last, ±0.004 eV)

## C#CC[Si](C)(C)n1nnc(C(=O)OC)n1

{"conformer": "1", "shape": "C2-C3-Si4-C5 -66°; C3-Si4-N7-N8 -1°; N9-C10-C11-O12 180°; C10-C11-O13-C14 180°", "delta_e_ev": 0.000}
{"conformer": "2", "shape": "C2-C3-Si4-C5 65°; C3-Si4-N7-N8 -179°; N9-C10-C11-O12 179°; C10-C11-O13-C14 180°", "delta_e_ev": 0.011}
{"conformer": "3", "shape": "C2-C3-Si4-C5 66°; C3-Si4-N7-N8 69°; N9-C10-C11-O12 179°; C10-C11-O13-C14 180°", "delta_e_ev": 0.011}
{"conformer": "4", "shape": "C2-C3-Si4-C5 -64°; C3-Si4-N7-N8 -135°; N9-C10-C11-O12 -1°; C10-C11-O13-C14 -180°", "delta_e_ev": 0.012}
{"conformer": "5", "shape": "C2-C3-Si4-C5 51°; C3-Si4-N7-N8 121°; N9-C10-C11-O12 179°; C10-C11-O13-C14 -180°", "delta_e_ev": 0.016}

## C#CC[C@@H]1CNC1=O

{"conformer": "1", "shape": "C2-C3-C4-C5 -72°", "delta_e_ev": 0.000}
{"conformer": "2", "shape": "C2-C3-C4-C5 44°", "delta_e_ev": 0.009}
{"conformer": "3", "shape": "C2-C3-C4-C5 176°", "delta_e_ev": 0.090}

## C=C(/C=C/Br)c1ccc(N)cc1

{"conformer": "1", "shape": "C1-C2-C3-C4 180°; C1-C2-C6-C7 90°; C8-C9-N10-H19 -26°", "delta_e_ev": 0.000}
{"conformer": "2", "shape": "C1-C2-C3-C4 44°; C1-C2-C6-C7 30°; C8-C9-N10-H19 26°", "delta_e_ev": 0.019}